Computed reaction enthalpies from bond strengths (isolated molecules, 298.15 K, bond dissociation enthalpies in kJ/mol, ±1.8 kJ/mol)

CSC=C=O + O → O=C=CO + CS
Broken: C-S in CSC=C=O 320, O-H in O 496
Formed: C-O in O=C=CO 364, S-H in CS 360
ΔH = 816 - 724 = 92 kJ/mol